Isomers, computed (isolated molecules, 298.15 K, ±1 kJ/mol)

C12H19N5O2

| isomer | enthalpy above the lowest of these (kJ/mol) |
| --- | --- |
| N#C[C@@H]1CNCN1C(=O)N(/C=N/O)C1CCCCC1 | 0.0 |
| N#C[C@@H]1CNCN1C(=O)N(/C=N\O)C1CCCCC1 | 5.4 |

C9H14N3O2P

| isomer | enthalpy above the lowest of these (kJ/mol) |
| --- | --- |
| C[P@@](COCC/C=N/O)c1ncccn1 | 0.0 |
| C[P@@](COCC/C=N\O)c1ncccn1 | 2.7 |

C7H13NO3S

| isomer | enthalpy above the lowest of these (kJ/mol) |
| --- | --- |
| CO/C(COC(C)=O)=N/CSC | 0.0 |
| CO/C(COC(C)=O)=N\CSC | 18.0 |